# Bonds broken and formed (computed, isolated molecules, 298.15 K, bond dissociation enthalpies in kJ/mol, ±2 kJ/mol)

OCC(Cl)CCCl + methane (C) -> COCC(Cl)CCCl + hydrogen ([H][H])
Broken: O-H in OCC(Cl)CCCl 446, C-H in methane (C) 438
Formed: O-C in COCC(Cl)CCCl 351, H-H in hydrogen ([H][H]) 435
ΔH = 884 - 786 = 98 kJ/mol

OCC(Cl)CCS + chloromethane (CCl) -> ethanol (CCO) + SCCC(Cl)Cl
Broken: C-C in OCC(Cl)CCS 362, C-Cl in chloromethane (CCl) 350
Formed: C-C in ethanol (CCO) 364, C-Cl in SCCC(Cl)Cl 333
ΔH = 712 - 697 = 15 kJ/mol